# Reaction enthalpies from bond strengths (calculated, gas phase, 298.15 K, bond dissociation enthalpies in kJ/mol, from a machine-learned potential, ±2 kJ/mol)

CCc1ccncc1C(=O)OC + O -> COC(=O)c1cnccc1CCO + [H][H]: ΔH 88.7 kJ/mol
  broken: C-H in CCc1ccncc1C(=O)OC 426.7, O-H in O 496.4
  formed: C-O in COC(=O)c1cnccc1CCO 399.0, H-H in [H][H] 435.4